## Computed conformers (isolated molecules, atoms numbered as in the SMILES, hydrogens last, machine-learned potential, ±0.1 kcal/mol)

### O=C(O)[C@H](CC1CCC1)[C@@H]1CO1

| conformer | shape | relative energy (kcal/mol) |
| --- | --- | --- |
| 1 | O1-C2-O3-H13 0°; O1-C2-C4-C5 57°; C2-C4-C5-C6 68°; C4-C5-C6-C7 -178°; C2-C4-C10-C11 -95° | 0.00 |
| 2 | O1-C2-O3-H13 -1°; O1-C2-C4-C5 98°; C2-C4-C5-C6 175°; C4-C5-C6-C7 -170°; C2-C4-C10-C11 -88° | 0.02 |
| 3 | O1-C2-O3-H13 2°; O1-C2-C4-C5 50°; C2-C4-C5-C6 70°; C4-C5-C6-C7 -72°; C2-C4-C10-C11 37° | 0.32 |
| 4 | O1-C2-O3-H13 -1°; O1-C2-C4-C5 115°; C2-C4-C5-C6 -61°; C4-C5-C6-C7 72°; C2-C4-C10-C11 -99° | 0.42 |
| 5 | O1-C2-O3-H13 -1°; O1-C2-C4-C5 98°; C2-C4-C5-C6 179°; C4-C5-C6-C7 -175°; C2-C4-C10-C11 -82° | 0.67 |

### Cl[C@H]1CC[C@H](C2CCC2)C1

| conformer | shape | relative energy (kcal/mol) |
| --- | --- | --- |
| 1 | C4-C5-C6-C7 69° | 0.00 |
| 2 | C4-C5-C6-C7 -52° | 0.47 |
| 3 | C4-C5-C6-C7 66° | 0.81 |
| 4 | C4-C5-C6-C7 -178° | 1.19 |
| 5 | C4-C5-C6-C7 -72° | 2.37 |

### Cl[C@H]1CC[C@@H](C2CCC2)C1

| conformer | shape | relative energy (kcal/mol) |
| --- | --- | --- |
| 1 | C4-C5-C6-C7 -172° | 0.00 |
| 2 | C4-C5-C6-C7 -176° | 0.64 |
| 3 | C4-C5-C6-C7 67° | 0.69 |
| 4 | C4-C5-C6-C7 -169° | 0.74 |
| 5 | C4-C5-C6-C7 -52° | 1.63 |

### CC(=O)OC1CCN(c2ccccc2)CC1

| conformer | shape | relative energy (kcal/mol) |
| --- | --- | --- |
| 1 | C1-C2-O4-C5 -180°; C2-O4-C5-C6 160°; C7-N8-C9-C10 -123° | 0.00 |
| 2 | C1-C2-O4-C5 -179°; C2-O4-C5-C6 80°; C7-N8-C9-C10 -7° | 0.90 |
| 3 | C1-C2-O4-C5 -179°; C2-O4-C5-C6 81°; C7-N8-C9-C10 143° | 0.91 |
| 4 | C1-C2-O4-C5 179°; C2-O4-C5-C6 64°; C7-N8-C9-C10 -169° | 3.06 |
| 5 | C1-C2-O4-C5 -179°; C2-O4-C5-C6 -76°; C7-N8-C9-C10 19° | 4.76 |

### CS(=O)(=O)OC[C@H]1CO1

| conformer | shape | relative energy (kcal/mol) |
| --- | --- | --- |
| 1 | C1-S2-O5-C6 -154°; S2-O5-C6-C7 -71°; O5-C6-C7-C8 100° | 0.00 |
| 2 | C1-S2-O5-C6 171°; S2-O5-C6-C7 -96°; O5-C6-C7-C8 -147° | 0.52 |
| 3 | C1-S2-O5-C6 -174°; S2-O5-C6-C7 -174°; O5-C6-C7-C8 -149° | 0.53 |
| 4 | C1-S2-O5-C6 178°; S2-O5-C6-C7 -178°; O5-C6-C7-C8 93° | 1.03 |
| 5 | C1-S2-O5-C6 171°; S2-O5-C6-C7 178°; O5-C6-C7-C8 -20° | 1.29 |

### O/N=C\c1c(/C(=C/NO)C(F)(F)F)ncc2cnnnc12

| conformer | shape | relative energy (kcal/mol) |
| --- | --- | --- |
| 1 | H22-O1-N2-C3 -179°; N2-C3-C4-C5 -52°; C4-C5-C6-C7 -45°; C6-C7-N8-O9 152°; C7-N8-O9-H26 121° | 0.00 |
| 2 | H22-O1-N2-C3 -178°; N2-C3-C4-C5 -54°; C4-C5-C6-C7 -50°; C6-C7-N8-O9 -160°; C7-N8-O9-H26 -121° | 0.31 |
| 3 | H22-O1-N2-C3 180°; N2-C3-C4-C5 70°; C4-C5-C6-C7 -106°; C6-C7-N8-O9 -154°; C7-N8-O9-H26 -122° | 2.16 |